## Calculated conformers (isolated molecules, atoms numbered as in the SMILES, hydrogens last, ±0.4 kJ/mol)

### CN(c1nnns1)[C@@]12OCNC[C@@H]1CO[C@@H](CCO)[C@H]2[N+](=O)[O-]

| conformer | shape | energy above the lowest (kJ/mol) |
| --- | --- | --- |
| 1 | C1-N2-C3-N4 -176°; C1-N2-C8-O9 51°; O15-C16-C17-C18 -60°; C16-C17-C18-O19 74°; C17-C18-O19-H40 -46°; N2 on C8 axial; C20 on C8 equatorial; C14 on C13 axial; N2 on C8 equatorial; O9 on C8 axial; C12 on C13 equatorial; C17 on C16 equatorial; N21 on C20 axial; hydrogen bond O19-H···O15 2.02 Å | 0.00 |
| 2 | C1-N2-C3-N4 -177°; C1-N2-C8-O9 51°; O15-C16-C17-C18 -65°; C16-C17-C18-O19 -63°; C17-C18-O19-H40 176°; N2 on C8 axial; C20 on C8 equatorial; C14 on C13 axial; N2 on C8 equatorial; O9 on C8 axial; C12 on C13 equatorial; C17 on C16 equatorial; N21 on C20 axial | 0.16 |
| 3 | C1-N2-C3-N4 1°; C1-N2-C8-O9 -152°; O15-C16-C17-C18 -61°; C16-C17-C18-O19 74°; C17-C18-O19-H40 -46°; N2 on C8 axial; C20 on C8 equatorial; C14 on C13 axial; N2 on C8 equatorial; O9 on C8 axial; C12 on C13 equatorial; C17 on C16 equatorial; N21 on C20 axial; hydrogen bond O19-H···O15 2.02 Å | 2.87 |
| 4 | C1-N2-C3-N4 5°; C1-N2-C8-O9 -155°; O15-C16-C17-C18 60°; C16-C17-C18-O19 85°; C17-C18-O19-H40 -156°; N2 on C8 axial; C20 on C8 equatorial; C14 on C13 axial; N2 on C8 equatorial; O9 on C8 axial; C12 on C13 equatorial; C17 on C16 equatorial; N21 on C20 axial | 6.98 |
| 5 | C1-N2-C3-N4 -10°; C1-N2-C8-O9 45°; O15-C16-C17-C18 -52°; C16-C17-C18-O19 -52°; C17-C18-O19-H40 86°; N2 on C8 axial; C20 on C8 equatorial; C14 on C13 axial; N2 on C8 equatorial; O9 on C8 axial; C12 on C13 equatorial; C17 on C16 equatorial; N21 on C20 axial | 10.05 |

### CN(c1nnns1)[C@@]12OCNC[C@@H]1CO[C@H](CCO)[C@@H]2[N+](=O)[O-]

| conformer | shape | energy above the lowest (kJ/mol) |
| --- | --- | --- |
| 1 | C1-N2-C3-N4 3°; C1-N2-C8-O9 -162°; O15-C16-C17-C18 178°; C16-C17-C18-O19 -51°; C17-C18-O19-H40 179° | 0.00 |
| 2 | C1-N2-C3-N4 5°; C1-N2-C8-O9 -161°; O15-C16-C17-C18 58°; C16-C17-C18-O19 -75°; C17-C18-O19-H40 46°; hydrogen bond O19-H···O15 2.00 Å | 0.70 |
| 3 | C1-N2-C3-N4 -178°; C1-N2-C8-O9 45°; O15-C16-C17-C18 161°; C16-C17-C18-O19 56°; C17-C18-O19-H40 54°; hydrogen bond O19-H···O23 2.21 Å | 6.30 |
| 4 | C1-N2-C3-N4 -178°; C1-N2-C8-O9 43°; O15-C16-C17-C18 66°; C16-C17-C18-O19 63°; C17-C18-O19-H40 -174° | 7.89 |
| 5 | C1-N2-C3-N4 165°; C1-N2-C8-O9 31°; O15-C16-C17-C18 52°; C16-C17-C18-O19 174°; C17-C18-O19-H40 177°; N2 on C8 axial; C20 on C8 equatorial; C14 on C13 axial; N2 on C8 equatorial; O9 on C8 axial; C12 on C13 equatorial; C17 on C16 axial; N21 on C20 equatorial | 9.33 |

### CN(C)[C@@H]1CCC=C[C@@H]1c1ccc([N+](=O)[O-])cc1

| conformer | shape | energy above the lowest (kJ/mol) |
| --- | --- | --- |
| 1 | C1-N2-C4-C5 36°; C8-C9-C10-C11 -37°; C12-C13-N14-O15 176° | 0.00 |
| 2 | C1-N2-C4-C5 -160°; C8-C9-C10-C11 -33°; C12-C13-N14-O15 -2° | 3.64 |
| 3 | C1-N2-C4-C5 55°; C8-C9-C10-C11 130°; C12-C13-N14-O15 179° | 6.32 |
| 4 | C1-N2-C4-C5 -177°; C8-C9-C10-C11 80°; C12-C13-N14-O15 -180° | 9.00 |